**Bond dissociation enthalpy by substituent (computed, isolated molecules, 298.15 K, ±2 kJ/mol)**

substituent: molecule, product, bond dissociation enthalpy (kJ/mol)
tert-butyl: CC(CCN)CC(C)(C)C, [CH2]C(CCN)CC(C)(C)C + [H], 423.7
chloro: CC(CCl)CCN, [CH2]C(CCl)CCN + [H], 427.2
methoxycarbonyl: COC(=O)CC(C)CCN, [CH2]C(CCN)CC(=O)OC + [H], 426.2
aminomethyl: CC(CCN)CCN, [CH2]C(CCN)CCN + [H], 424.9
methylthio: CSCC(C)CCN, [CH2]C(CCN)CSC + [H], 425.1
acetyl: CC(=O)CC(C)CCN, [CH2]C(CCN)CC(C)=O + [H], 425.6
cyano: CC(CC#N)CCN, [CH2]C(CC#N)CCN + [H], 428.0
isopropyl: CC(C)CC(C)CCN, [CH2]C(CCN)CC(C)C + [H], 423.2
cyclopropyl: CC(CCN)CC1CC1, [CH2]C(CCN)CC1CC1 + [H], 424.4
bromo: CC(CBr)CCN, [CH2]C(CBr)CCN + [H], 427.8
amino: CC(CN)CCN, [CH2]C(CN)CCN + [H], 423.9
vinyl: C=CCC(C)CCN, [CH2]C(CC=C)CCN + [H], 425.1
fluoro: CC(CF)CCN, [CH2]C(CF)CCN + [H], 427.2
formyl: CC(CC=O)CCN, [CH2]C(CC=O)CCN + [H], 425.6
hydroxymethyl: CC(CCN)CCO, [CH2]C(CCN)CCO + [H], 432.2
nitro: CC(CCN)C[N+](=O)[O-], [CH2]C(CCN)C[N+](=O)[O-] + [H], 429.1
mercapto: CC(CS)CCN, [CH2]C(CS)CCN + [H], 426.9
carbamoyl: CC(CCN)CC(N)=O, [CH2]C(CCN)CC(N)=O + [H], 424.9
methyl: CCC(C)CCN, [CH2]C(CC)CCN + [H], 423.0
acetoxy: CC(=O)OCC(C)CCN, [CH2]C(CCN)COC(C)=O + [H], 424.9

propargyl: C#CCNC(=O)NCC(C)=O, C#CC[N]C(=O)NCC(C)=O + [H], 430.2
4-methoxyphenyl: COc1ccc(NC(=O)NCC(C)=O)cc1, COc1ccc([N]C(=O)NCC(C)=O)cc1 + [H], 372.1
4-(trifluoromethyl)phenyl: CC(=O)CNC(=O)Nc1ccc(C(F)(F)F)cc1, CC(=O)CNC(=O)[N]c1ccc(C(F)(F)F)cc1 + [H], 393.2
methoxycarbonyl: COC(=O)NC(=O)NCC(C)=O, COC(=O)[N]C(=O)NCC(C)=O + [H], 485.3
propynyl: CC#CNC(=O)NCC(C)=O, CC#C[N]C(=O)NCC(C)=O + [H], 378.1
hydroxy: CC(=O)CNC(=O)NO, CC(=O)CNC(=O)[N]O + [H], 339.1
cyanomethyl: CC(=O)CNC(=O)NCC#N, CC(=O)CNC(=O)[N]CC#N + [H], 431.8
H: CC(=O)CNC(N)=O, CC(=O)CNC([NH])=O + [H], 453.1
4-aminophenyl: CC(=O)CNC(=O)Nc1ccc(N)cc1, CC(=O)CNC(=O)[N]c1ccc(N)cc1 + [H], 364.7
ethyl: CCNC(=O)NCC(C)=O, CC[N]C(=O)NCC(C)=O + [H], 425.8
chloromethyl: CC(=O)CNC(=O)NCCl, CC(=O)CNC(=O)[N]CCl + [H], 443.1

H: 3-carboxypyridine (O=C(O)c1cccnc1), O=C(O)c1[c]nccc1 + [H], 453.2
acetoxy: CC(=O)Oc1cncc(C(=O)O)c1, CC(=O)Oc1cn[c]c(C(=O)O)c1 + [H], 456.8
trifluoromethyl: O=C(O)c1cncc(C(F)(F)F)c1, O=C(O)c1[c]ncc(C(F)(F)F)c1 + [H], 455.5
phenyl: O=C(O)c1cncc(-c2ccccc2)c1, O=C(O)c1[c]ncc(-c2ccccc2)c1 + [H], 454.5
ethyl: CCc1cncc(C(=O)O)c1, CCc1cn[c]c(C(=O)O)c1 + [H], 453.7
isopropyl: CC(C)c1cncc(C(=O)O)c1, CC(C)c1cn[c]c(C(=O)O)c1 + [H], 453.4
carbamoyl: NC(=O)c1cncc(C(=O)O)c1, NC(=O)c1cn[c]c(C(=O)O)c1 + [H], 454.5
methyl: Cc1cncc(C(=O)O)c1, Cc1cn[c]c(C(=O)O)c1 + [H], 453.5
amino: Nc1cncc(C(=O)O)c1, Nc1cn[c]c(C(=O)O)c1 + [H], 457.5
nitro: O=C(O)c1cncc([N+](=O)[O-])c1, O=C(O)c1[c]ncc([N+](=O)[O-])c1 + [H], 457.7
methoxy: COc1cncc(C(=O)O)c1, COc1cn[c]c(C(=O)O)c1 + [H], 458.6
vinyl: C=Cc1cncc(C(=O)O)c1, C=Cc1cn[c]c(C(=O)O)c1 + [H], 454.4
hydroxy: O=C(O)c1cncc(O)c1, O=C(O)c1[c]ncc(O)c1 + [H], 458.0
cyano: N#Cc1cncc(C(=O)O)c1, N#Cc1cn[c]c(C(=O)O)c1 + [H], 456.7
methoxycarbonyl: COC(=O)c1cncc(C(=O)O)c1, COC(=O)c1cn[c]c(C(=O)O)c1 + [H], 454.3
aminomethyl: NCc1cncc(C(=O)O)c1, NCc1cn[c]c(C(=O)O)c1 + [H], 453.3
cyclopropyl: O=C(O)c1cncc(C2CC2)c1, O=C(O)c1[c]ncc(C2CC2)c1 + [H], 454.4
ethynyl: C#Cc1cncc(C(=O)O)c1, C#Cc1cn[c]c(C(=O)O)c1 + [H], 455.2
carboxy: O=C(O)c1cncc(C(=O)O)c1, O=C(O)c1[c]ncc(C(=O)O)c1 + [H], 454.8
dimethylamino: CN(C)c1cncc(C(=O)O)c1, CN(C)c1cn[c]c(C(=O)O)c1 + [H], 457.2